Conformers of CC[C@@H]1CCC[C@@H]2NCCC[C@@H](COc3cnccn3)[C@H]2CC1 (calculated, gas phase, atoms numbered as in the SMILES, hydrogens last, machine-learned potential, ±0.4 kJ/mol)

| conformer | shape | relative energy (kJ/mol) |
| --- | --- | --- |
| 1 | C1-C2-C3-C4 -172°; C11-C12-C13-O14 -176°; C12-C13-O14-C15 -175°; C13-O14-C15-C16 177° | 0.0 |
| 2 | C1-C2-C3-C4 -62°; C11-C12-C13-O14 -62°; C12-C13-O14-C15 179°; C13-O14-C15-C16 -179° | 1.5 |
| 3 | C1-C2-C3-C4 -170°; C11-C12-C13-O14 -69°; C12-C13-O14-C15 178°; C13-O14-C15-C16 -179° | 3.5 |
| 4 | C1-C2-C3-C4 -170°; C11-C12-C13-O14 -65°; C12-C13-O14-C15 -79°; C13-O14-C15-C16 175° | 4.6 |
| 5 | C1-C2-C3-C4 52°; C11-C12-C13-O14 -172°; C12-C13-O14-C15 -170°; C13-O14-C15-C16 178° | 5.2 |